**Deprotonation enthalpies (computed, isolated molecules, 298.15 K, machine-learned potential, ±0.4 kcal/mol)**

**O=CCSCC=O**

ion formed,atom,deprotonation enthalpy (kcal/mol)
O=C[CH-]SCC=O,C,343.9

**O=CCSCCCl**

ion formed,atom,deprotonation enthalpy (kcal/mol)
O=C[CH-]SCCCl,C,344.4

**O=CCSCCc1ccccc1**

ion formed,atom,deprotonation enthalpy (kcal/mol)
O=C[CH-]SCCc1ccccc1,C,348.6

**O=CCSCCl**

ion formed,atom,deprotonation enthalpy (kcal/mol)
O=C[CH-]SCCl,C,345.8

**O=CCSCO**

ion formed,atom,deprotonation enthalpy (kcal/mol)
O=C[CH-]SCO,C,340.9

**O=CCSCS**

ion formed,atom,deprotonation enthalpy (kcal/mol)
O=CCSC[S-],S,338.1
O=C[CH-]SCS,C,344.8

**O=CCSCc1ccccc1**

ion formed,atom,deprotonation enthalpy (kcal/mol)
O=C[CH-]SCc1ccccc1,C,349.8

**O=[N+]([O-])CSCBr**

ion formed,atom,deprotonation enthalpy (kcal/mol)
O=[N+]([O-])[CH-]SCBr,C,339.0